# Length of the C=O bond by substituent, calculated (isolated molecules)

substituent: molecule | length of the C=O bond (Å)
benzyl: COC(=O)COC(=O)CCc1ccccc1 | 1.204
peroxycarboxy: COC(=O)COC(=O)CC(=O)OO | 1.198
amino: COC(=O)COC(=O)CN | 1.202
nitrooxy: COC(=O)COC(=O)CO[N+](=O)[O-] | 1.197
ethynyl: C#CCC(=O)OCC(=O)OC | 1.197
carbamoyl: COC(=O)COC(=O)CC(N)=O | 1.201
ethyl: CCCC(=O)OCC(=O)OC | 1.203
methylthio: COC(=O)COC(=O)CSC | 1.203
carboxy: COC(=O)COC(=O)CC(=O)O | 1.199
acetamido: COC(=O)COC(=O)CNC(C)=O | 1.204
phosphonooxy: COC(=O)COC(=O)COP(=O)(O)O | 1.199
phenyl: COC(=O)COC(=O)Cc1ccccc1 | 1.202
hydroxy: COC(=O)COC(=O)CO | 1.204
dimethylamino: COC(=O)COC(=O)CN(C)C | 1.199
bromo: COC(=O)COC(=O)CBr | 1.201
cyano: COC(=O)COC(=O)CC#N | 1.199
tert-butyl: COC(=O)COC(=O)CC(C)(C)C | 1.204
vinyl: C=CCC(=O)OCC(=O)OC | 1.201
formyl: COC(=O)COC(=O)CC=O | 1.202
fluoro: COC(=O)COC(=O)CF | 1.195
hydroperoxy: COC(=O)COC(=O)COO | 1.200
methyl: CCC(=O)OCC(=O)OC | 1.202
nitro: COC(=O)COC(=O)C[N+](=O)[O-] | 1.195
trifluoromethyl: COC(=O)COC(=O)CC(F)(F)F | 1.197
methoxycarbonyl: COC(=O)COC(=O)CC(=O)OC | 1.200
isopropyl: COC(=O)COC(=O)CC(C)C | 1.203
H: COC(=O)COC(C)=O | 1.202
mercapto: COC(=O)COC(=O)CS | 1.200
acetoxy: COC(=O)COC(=O)COC(C)=O | 1.197
aminomethyl: COC(=O)COC(=O)CCN | 1.202
methoxy: COCC(=O)OCC(=O)OC | 1.202
cyclopropyl: COC(=O)COC(=O)CC1CC1 | 1.201
hydroxymethyl: COC(=O)COC(=O)CCO | 1.203
chloro: COC(=O)COC(=O)CCl | 1.196
acetyl: COC(=O)COC(=O)CC(C)=O | 1.202
methylsulfonyl: COC(=O)COC(=O)CS(C)(=O)=O | 1.203